## Conformers, computed (isolated molecules, atoms numbered as in the SMILES, hydrogens last, ±0.004 eV)

### CCOc1c(CC(F)(F)F)c(C(=O)O)cc2cc(O)ncc12

conformer,shape,energy above the lowest (eV)
1,C1-C2-O3-C4 -180°; C2-O3-C4-C5 95°; C4-C5-C6-C7 97°; C5-C6-C7-F8 180°; C5-C11-C12-O13 -30°,0.000
2,C1-C2-O3-C4 -173°; C2-O3-C4-C5 -105°; C4-C5-C6-C7 106°; C5-C6-C7-F8 177°; C5-C11-C12-O13 149°,0.039
3,C1-C2-O3-C4 80°; C2-O3-C4-C5 79°; C4-C5-C6-C7 98°; C5-C6-C7-F8 60°; C5-C11-C12-O13 -30°,0.058
4,C1-C2-O3-C4 178°; C2-O3-C4-C5 95°; C4-C5-C6-C7 100°; C5-C6-C7-F8 179°; C5-C11-C12-O13 151°,0.060

### C=C(/C=N\O)C(=O)c1cnc(Cl)cn1

conformer,shape,energy above the lowest (eV)
1,C1-C2-C3-N4 -151°; C3-N4-O5-H18 179°; C1-C2-C6-O7 43°; C2-C6-C8-C9 -167°,0.000
2,C1-C2-C3-N4 -5°; C3-N4-O5-H18 -180°; C1-C2-C6-O7 -154°; C2-C6-C8-C9 -153°,0.064

### COC/C=C\[C@@H](O)c1ccncc1

conformer,shape,energy above the lowest (eV)
1,C1-O2-C3-C4 -73°; O2-C3-C4-C5 -36°; C4-C5-C6-O7 -33°; C5-C6-O7-H22 67°; C5-C6-C8-C9 -149°; hydrogen bond O7-H···O2 1.83 Å,0.000
2,C1-O2-C3-C4 -69°; O2-C3-C4-C5 -40°; C4-C5-C6-O7 -28°; C5-C6-O7-H22 63°; C5-C6-C8-C9 46°; hydrogen bond O7-H···O2 1.81 Å,0.003
3,C1-O2-C3-C4 179°; O2-C3-C4-C5 63°; C4-C5-C6-O7 -2°; C5-C6-O7-H22 -44°; C5-C6-C8-C9 -104°; hydrogen bond O7-H···O2 1.83 Å,0.023
4,C1-O2-C3-C4 -176°; O2-C3-C4-C5 -56°; C4-C5-C6-O7 -12°; C5-C6-O7-H22 58°; C5-C6-C8-C9 129°; hydrogen bond O7-H···O2 1.86 Å,0.025

### COC(=O)C(=O)CCC(=O)P(C)C

conformer,shape,energy above the lowest (eV)
1,C1-O2-C3-O4 0°; O2-C3-C5-O6 -7°; C3-C5-C7-C8 -177°; C5-C7-C8-C9 65°; C7-C8-C9-O10 23°,0.000
2,C1-O2-C3-O4 0°; O2-C3-C5-O6 -5°; C3-C5-C7-C8 -178°; C5-C7-C8-C9 66°; C7-C8-C9-O10 24°,0.000
3,C1-O2-C3-O4 1°; O2-C3-C5-O6 -13°; C3-C5-C7-C8 -148°; C5-C7-C8-C9 63°; C7-C8-C9-O10 -3°,0.040
4,C1-O2-C3-O4 0°; O2-C3-C5-O6 -7°; C3-C5-C7-C8 177°; C5-C7-C8-C9 173°; C7-C8-C9-O10 -13°,0.075
5,C1-O2-C3-O4 1°; O2-C3-C5-O6 -9°; C3-C5-C7-C8 -147°; C5-C7-C8-C9 83°; C7-C8-C9-O10 118°,0.108

### N#C[C@@](N)(Cc1ccc(Cl)cc1)c1ccccc1

conformer,shape,energy above the lowest (eV)
1,C2-C3-N4-H19 57°; C2-C3-C5-C6 62°; C3-C5-C6-C7 89°; C2-C3-C13-C14 -20°,0.000
2,C2-C3-N4-H19 58°; C2-C3-C5-C6 -66°; C3-C5-C6-C7 85°; C2-C3-C13-C14 162°,0.002
3,C2-C3-N4-H19 52°; C2-C3-C5-C6 174°; C3-C5-C6-C7 85°; C2-C3-C13-C14 152°,0.051
4,C2-C3-N4-H19 -65°; C2-C3-C5-C6 171°; C3-C5-C6-C7 82°; C2-C3-C13-C14 153°,0.051

### C=C(C)CC(=O)C(=O)CC(=C)C

conformer,shape,energy above the lowest (eV)
1,C1-C2-C4-C5 101°; C2-C4-C5-O6 99°; C4-C5-C7-O8 -31°; C5-C7-C9-C10 -79°; C7-C9-C10-C11 101°,0.000
2,C1-C2-C4-C5 -106°; C2-C4-C5-O6 -98°; C4-C5-C7-O8 23°; C5-C7-C9-C10 63°; C7-C9-C10-C11 47°,0.035
3,C1-C2-C4-C5 -98°; C2-C4-C5-O6 -92°; C4-C5-C7-O8 19°; C5-C7-C9-C10 -176°; C7-C9-C10-C11 -111°,0.056
4,C1-C2-C4-C5 -97°; C2-C4-C5-O6 -92°; C4-C5-C7-O8 18°; C5-C7-C9-C10 174°; C7-C9-C10-C11 113°,0.057
5,C1-C2-C4-C5 -112°; C2-C4-C5-O6 2°; C4-C5-C7-O8 5°; C5-C7-C9-C10 -178°; C7-C9-C10-C11 -112°,0.080